## Calculated conformers (isolated molecules, atoms numbered as in the SMILES, hydrogens last, from a machine-learned potential, ±0.4 kJ/mol)

### CC[C@H]1CCC[C@@H](c2ccccc2)O1

{"conformer": "1", "shape": "C1-C2-C3-C4 177°; C6-C7-C8-C9 -90°; C2 on C3 equatorial; C8 on C7 equatorial", "delta_e_kj_per_mol": 0.0}
{"conformer": "2", "shape": "C1-C2-C3-C4 63°; C6-C7-C8-C9 -91°; C2 on C3 equatorial; C8 on C7 equatorial", "delta_e_kj_per_mol": 2.6}
{"conformer": "3", "shape": "C1-C2-C3-C4 -63°; C6-C7-C8-C9 -91°; C2 on C3 equatorial; C8 on C7 equatorial", "delta_e_kj_per_mol": 3.7}
{"conformer": "4", "shape": "C1-C2-C3-C4 177°; C6-C7-C8-C9 174°; C2 on C3 equatorial; C8 on C7 equatorial", "delta_e_kj_per_mol": 5.1}
{"conformer": "5", "shape": "C1-C2-C3-C4 64°; C6-C7-C8-C9 176°; C2 on C3 equatorial; C8 on C7 equatorial", "delta_e_kj_per_mol": 8.1}

### COCc1cccc(CC(=O)O)c1

{"conformer": "1", "shape": "C1-O2-C3-C4 68°; O2-C3-C4-C5 -136°; C7-C8-C9-C10 79°; C8-C9-C10-O11 -94°; C9-C10-O12-H24 -177°", "delta_e_kj_per_mol": 0.0}
{"conformer": "2", "shape": "C1-O2-C3-C4 69°; O2-C3-C4-C5 -138°; C7-C8-C9-C10 64°; C8-C9-C10-O11 -96°; C9-C10-O12-H24 -177°", "delta_e_kj_per_mol": 0.1}
{"conformer": "3", "shape": "C1-O2-C3-C4 -69°; O2-C3-C4-C5 -46°; C7-C8-C9-C10 -87°; C8-C9-C10-O11 96°; C9-C10-O12-H24 177°", "delta_e_kj_per_mol": 0.5}
{"conformer": "4", "shape": "C1-O2-C3-C4 67°; O2-C3-C4-C5 -125°; C7-C8-C9-C10 -84°; C8-C9-C10-O11 -97°; C9-C10-O12-H24 -177°", "delta_e_kj_per_mol": 0.8}
{"conformer": "5", "shape": "C1-O2-C3-C4 -68°; O2-C3-C4-C5 -48°; C7-C8-C9-C10 101°; C8-C9-C10-O11 10°; C9-C10-O12-H24 -179°", "delta_e_kj_per_mol": 0.8}

### CO[C@](NO)(C1CCC1)[C@H](CO)[C@H]1CON(C(C)=O)C[C@@H](F)C1

{"conformer": "1", "shape": "C1-O2-C3-N4 41°; O2-C3-N4-O5 47°; C3-N4-O5-H28 129°; O2-C3-C6-C7 70°; O2-C3-C10-C11 -39°", "delta_e_kj_per_mol": 0.0}
{"conformer": "2", "shape": "C1-O2-C3-N4 74°; O2-C3-N4-O5 47°; C3-N4-O5-H28 -36°; O2-C3-C6-C7 80°; O2-C3-C10-C11 -166°; hydrogen bond O5-H···O2 2.04 Å", "delta_e_kj_per_mol": 2.4}
{"conformer": "3", "shape": "C1-O2-C3-N4 179°; O2-C3-N4-O5 45°; C3-N4-O5-H28 -42°; O2-C3-C6-C7 38°; O2-C3-C10-C11 -58°; hydrogen bond O5-H···O2 1.98 Å; hydrogen bond O12-H···O5 1.91 Å", "delta_e_kj_per_mol": 2.8}
{"conformer": "4", "shape": "C1-O2-C3-N4 60°; O2-C3-N4-O5 -71°; C3-N4-O5-H28 -125°; O2-C3-C6-C7 -42°; O2-C3-C10-C11 -37°; hydrogen bond N4-H···O12 2.16 Å", "delta_e_kj_per_mol": 7.8}
{"conformer": "5", "shape": "C1-O2-C3-N4 -177°; O2-C3-N4-O5 -150°; C3-N4-O5-H28 -131°; O2-C3-C6-C7 34°; O2-C3-C10-C11 -42°", "delta_e_kj_per_mol": 11.6}

### CO[C@](NO)(C1CCC1)[C@H](CO)[C@@H]1CON(C(C)=O)C[C@H](F)C1

{"conformer": "1", "shape": "C1-O2-C3-N4 30°; O2-C3-N4-O5 48°; C3-N4-O5-H28 125°; O2-C3-C6-C7 37°; O2-C3-C10-C11 -47°; hydrogen bond O12-H···O2 1.97 Å", "delta_e_kj_per_mol": 0.0}
{"conformer": "2", "shape": "C1-O2-C3-N4 27°; O2-C3-N4-O5 52°; C3-N4-O5-H28 127°; O2-C3-C6-C7 40°; O2-C3-C10-C11 -58°", "delta_e_kj_per_mol": 8.1}
{"conformer": "3", "shape": "C1-O2-C3-N4 66°; O2-C3-N4-O5 69°; C3-N4-O5-H28 -108°; O2-C3-C6-C7 74°; O2-C3-C10-C11 -151°", "delta_e_kj_per_mol": 8.6}
{"conformer": "4", "shape": "C1-O2-C3-N4 -63°; O2-C3-N4-O5 69°; C3-N4-O5-H28 99°; O2-C3-C6-C7 174°; O2-C3-C10-C11 179°; hydrogen bond O5-H···O12 2.09 Å", "delta_e_kj_per_mol": 11.8}
{"conformer": "5", "shape": "C1-O2-C3-N4 67°; O2-C3-N4-O5 179°; C3-N4-O5-H28 -129°; O2-C3-C6-C7 -157°; O2-C3-C10-C11 63°", "delta_e_kj_per_mol": 12.3}

### CO[C@](NO)(C1CCC1)[C@@H](CO)[C@H]1CON(C(C)=O)C[C@H](F)C1

{"conformer": "1", "shape": "C1-O2-C3-N4 65°; O2-C3-N4-O5 178°; C3-N4-O5-H28 -98°; O2-C3-C6-C7 -154°; O2-C3-C10-C11 -70°; hydrogen bond O5-H···O12 1.94 Å", "delta_e_kj_per_mol": 0.0}
{"conformer": "2", "shape": "C1-O2-C3-N4 18°; O2-C3-N4-O5 -87°; C3-N4-O5-H28 128°; O2-C3-C6-C7 46°; O2-C3-C10-C11 167°; hydrogen bond N4-H···O12 2.00 Å", "delta_e_kj_per_mol": 2.3}
{"conformer": "3", "shape": "C1-O2-C3-N4 72°; O2-C3-N4-O5 45°; C3-N4-O5-H28 -40°; O2-C3-C6-C7 82°; O2-C3-C10-C11 -58°; hydrogen bond O5-H···O2 2.17 Å; hydrogen bond O12-H···O2 1.91 Å", "delta_e_kj_per_mol": 6.3}
{"conformer": "4", "shape": "C1-O2-C3-N4 93°; O2-C3-N4-O5 -43°; C3-N4-O5-H28 -134°; O2-C3-C6-C7 180°; O2-C3-C10-C11 -53°; hydrogen bond N4-H···O12 1.91 Å", "delta_e_kj_per_mol": 12.1}
{"conformer": "5", "shape": "C1-O2-C3-N4 57°; O2-C3-N4-O5 -79°; C3-N4-O5-H28 129°; O2-C3-C6-C7 82°; O2-C3-C10-C11 -53°; hydrogen bond O12-H···O2 1.99 Å", "delta_e_kj_per_mol": 15.2}

### CO[C@H]1C[C@H](C#CSC)C[C@H]1NC(C)=O

{"conformer": "1", "shape": "C1-O2-C3-C4 79°; C10-C11-N12-C13 -98°; C11-N12-C13-C14 179°", "delta_e_kj_per_mol": 0.0}
{"conformer": "2", "shape": "C1-O2-C3-C4 80°; C10-C11-N12-C13 -94°; C11-N12-C13-C14 179°", "delta_e_kj_per_mol": 0.4}
{"conformer": "3", "shape": "C1-O2-C3-C4 170°; C10-C11-N12-C13 -76°; C11-N12-C13-C14 -173°", "delta_e_kj_per_mol": 0.7}
{"conformer": "4", "shape": "C1-O2-C3-C4 170°; C10-C11-N12-C13 -77°; C11-N12-C13-C14 -173°", "delta_e_kj_per_mol": 0.7}